A distorted molecule, calculated positions (nm) and forces (kJ/mol/nm, ±9). Atoms in the order of the SMILES, hydrogens last

N#Cc1ccc([C@H]2CC=CCC2)cc1:

Energy above the relaxed shape: 27.0 kJ/mol

atom x y z Fx Fy Fz
N1 -0.0909 -0.3767 0.4735 -5 -14 15
C2 -0.0799 -0.3061 0.3824 8 24 -25
C3 -0.0658 -0.2185 0.2697 -18 -13 14
C4 0.0564 -0.1559 0.2447 28 19 -17
C5 0.0693 -0.0713 0.1356 -5 -33 36
C6 -0.0382 -0.0477 0.0496 4 61 1
C7 -0.0239 0.0447 -0.0685 74 188 -205
C8 -0.0009 0.1895 -0.0241 37 993 -185
C9 0.0334 0.2872 -0.1385 638 -6269 -1783
C10 0.0712 0.2325 -0.2594 -468 1528 1415
C11 0.0859 0.0864 -0.2902 -83 74 250
C12 0.0885 0.0019 -0.1632 -5 -11 -4
C13 -0.1596 -0.1110 0.0760 4 -10 15
C14 -0.1742 -0.1959 0.1849 -12 -7 -12
H15 0.1401 -0.1739 0.3106 -11 2 -6
H16 0.1645 -0.0234 0.1173 15 13 -3
H17 -0.1176 0.0416 -0.1249 -12 -9 -8
H18 0.0789 0.1928 0.0506 4 -22 22
H19 -0.0904 0.2270 0.0261 -31 -80 103
H20 0.0276 0.3855 -0.1237 -212 3581 506
H21 0.0923 0.3028 -0.3390 39 -72 -139
H22 0.0035 0.0542 -0.3548 5 27 18
H23 0.1772 0.0701 -0.3477 5 39 2
H24 0.0791 -0.1039 -0.1875 1 -17 -3
H25 0.1846 0.0153 -0.1130 -3 -3 2
H26 -0.2438 -0.0938 0.0103 -6 6 -6
H27 -0.2687 -0.2445 0.2046 9 5 -1